Calculated isomers (isolated molecules, 298.15 K)

C9H17F3OSi (±0.6 kcal/mol)

isomer,relative enthalpy (kcal/mol)
C[Si](C)(C)[C@@H]1CC[C@H](OC(F)(F)F)C1,0.0
C[Si](C)(C)[C@@H]1CCO[C@H](C(F)(F)F)C1,6.1

C18H34N2O3Si (±1 kcal/mol)

isomer,relative enthalpy (kcal/mol)
C[C@@H](NO)O[C@@H]1CC[C@](C)([Si](C)(C)C)C[C@@H]1CCCc1ncco1,0.0
C[C@@]1(/C(N)=N\[C@@]2(CO)[C@@H]3OCC[C@@]32CO)CCC[C@H]([Si](C)(C)C)C1,1.0
CO[C@@H]1C[C@@]1(NO[Si](C)(C)C)O[C@]12CCCC[C@H]1[C@@H]1CCC[C@@H]1N2,2.5

C9H11F3 (±0.2 kcal/mol)

isomer,relative enthalpy (kcal/mol)
C#C[C@@H]1CCCC[C@@H]1C(F)(F)F,0.0
C#C[C@@H]1CCCC[C@H]1C(F)(F)F,0.5

C9H9NOS (±0.5 kcal/mol)

isomer,relative enthalpy (kcal/mol)
CCOc1cccc2sncc12,0.0
O=C(N[C@@H]1CS1)c1ccccc1,0.3
CSc1coc2c(C)ccnc12,4.2
Cc1ccc(COC#N)c(S)c1,17.1
c1csc(OCc2cc[nH]c2)c1,20.1